Molecules relaxed and distorted: calculated positions (Å); atoms in the order of the SMILES, hydrogens last

O=C(O)/C=C\C(=O)Cc1ccc([N+](=O)[O-])cc1

Relaxed:
26
positions
O 1.317 -2.537 -0.091
C 1.368 -3.354 0.797
O 1.818 -4.606 0.617
C 0.954 -3.121 2.194
C 0.511 -1.929 2.602
C 0.413 -0.696 1.748
O 1.246 0.171 1.863
C -0.815 -0.570 0.868
C -0.731 0.587 -0.081
C 0.099 0.503 -1.201
C 0.199 1.566 -2.086
C -0.539 2.712 -1.831
N -0.444 3.838 -2.767
O 0.268 3.700 -3.751
O -1.086 4.847 -2.508
C -1.364 2.831 -0.726
C -1.454 1.756 0.148
H 2.078 -4.677 -0.311
H 1.047 -3.949 2.880
H 0.244 -1.789 3.643
H -0.944 -1.510 0.333
H -1.674 -0.464 1.537
H 0.673 -0.398 -1.370
H 0.831 1.521 -2.959
H -1.916 3.744 -0.565
H -2.093 1.829 1.017

8.332 eV higher:
26
positions
O 1.088 -2.556 -0.237
C 1.253 -3.435 0.833
O 1.993 -4.661 0.591
C 0.872 -3.200 2.248
C 0.379 -1.862 2.532
C 0.519 -0.664 1.830
O 1.249 0.300 2.042
C -0.918 -0.548 1.007
C -0.741 0.569 0.140
C 0.093 0.424 -1.071
C 0.247 1.578 -2.181
C -0.431 2.883 -1.887
N -0.496 3.830 -2.824
O 0.393 3.878 -3.716
O -1.165 4.993 -2.465
C -1.338 2.998 -0.749
C -1.409 1.795 0.105
H 2.146 -4.685 -0.277
H 1.072 -4.099 2.843
H 0.197 -1.640 3.786
H -0.944 -1.527 0.400
H -1.706 -0.474 1.442
H 0.674 -0.468 -1.396
H 0.654 1.531 -3.196
H -1.849 3.805 -0.542
H -2.255 1.638 1.039

CS/C=C/N(C)CCC(C)=O

Relaxed:
26
positions
C -2.298 -3.218 -2.621
S -0.613 -2.831 -2.097
C -0.821 -1.209 -1.466
C -0.784 -0.990 -0.135
N -0.933 0.213 0.507
C -1.037 1.402 -0.310
C -0.295 0.337 1.806
C 1.226 0.455 1.746
C 1.729 1.835 1.369
C 3.101 1.901 0.757
O 1.066 2.829 1.571
H -2.273 -4.205 -3.079
H -2.971 -3.229 -1.767
H -2.645 -2.496 -3.357
H -0.937 -0.402 -2.176
H -0.637 -1.836 0.527
H -1.888 1.301 -0.982
H -0.142 1.569 -0.922
H -1.182 2.264 0.332
H -0.706 1.208 2.311
H -0.562 -0.547 2.387
H 1.641 -0.292 1.066
H 1.652 0.243 2.733
H 3.813 1.343 1.366
H 3.078 1.425 -0.224
H 3.418 2.934 0.658

2.311 eV higher:
26
positions
C -2.370 -3.255 -2.596
S -0.564 -2.823 -2.136
C -0.770 -1.202 -1.547
C -0.801 -1.054 -0.148
N -0.928 0.271 0.581
C -0.986 1.465 -0.355
C -0.278 0.390 1.815
C 1.259 0.451 1.717
C 1.813 1.798 1.421
C 3.057 1.866 0.724
O 1.065 2.900 1.608
H -2.289 -4.178 -3.126
H -3.013 -3.274 -1.727
H -2.688 -2.472 -3.283
H -0.956 -0.391 -2.144
H -0.620 -1.857 0.534
H -1.873 1.315 -1.009
H -0.192 1.578 -0.954
H -1.205 2.235 0.376
H -0.700 1.231 2.327
H -0.587 -0.504 2.325
H 1.663 -0.349 1.160
H 1.706 0.241 2.725
H 3.846 1.327 1.396
H 3.052 1.467 -0.155
H 3.448 2.923 0.662